Conformers (calculated, isolated molecules, atoms numbered as in the SMILES, hydrogens last, ±0.4 kJ/mol):

O=C(Oc1cncc2sccc12)[C@@H]1S[C@H]2CCCC[C@@H]21

{"conformer": "1", "shape": "O1-C2-O3-C4 -7°; C2-O3-C4-C5 114°; O1-C2-C13-S14 87°; S14 on C15 equatorial; C13 on C20 equatorial", "energy_above_the_lowest_kj_per_mol": 0.0}
{"conformer": "2", "shape": "O1-C2-O3-C4 8°; C2-O3-C4-C5 -113°; O1-C2-C13-S14 -101°; S14 on C15 equatorial; C13 on C20 equatorial", "energy_above_the_lowest_kj_per_mol": 4.5}
{"conformer": "3", "shape": "O1-C2-O3-C4 -3°; C2-O3-C4-C5 -109°; O1-C2-C13-S14 88°; S14 on C15 equatorial; C13 on C20 equatorial", "energy_above_the_lowest_kj_per_mol": 5.7}

O=C(Oc1cncc2sccc12)[C@@H]1S[C@H]2CCCC[C@H]21

{"conformer": "1", "shape": "O1-C2-O3-C4 -7°; C2-O3-C4-C5 114°; O1-C2-C13-S14 90°", "energy_above_the_lowest_kj_per_mol": 0.0}
{"conformer": "2", "shape": "O1-C2-O3-C4 -8°; C2-O3-C4-C5 113°; O1-C2-C13-S14 104°", "energy_above_the_lowest_kj_per_mol": 5.0}
{"conformer": "3", "shape": "O1-C2-O3-C4 -8°; C2-O3-C4-C5 -71°; O1-C2-C13-S14 92°", "energy_above_the_lowest_kj_per_mol": 6.7}
{"conformer": "4", "shape": "O1-C2-O3-C4 5°; C2-O3-C4-C5 84°; O1-C2-C13-S14 -106°", "energy_above_the_lowest_kj_per_mol": 10.9}

C[C@@H]1O[C@@H](CSc2ccsc2)CC[C@@H]1C(F)(F)F

{"conformer": "1", "shape": "O3-C4-C5-S6 68°; C4-C5-S6-C7 -98°; C5-S6-C7-C8 -154°; C13-C14-C15-F16 67°; C1 on C2 axial; C5 on C4 equatorial; C15 on C14 equatorial", "energy_above_the_lowest_kj_per_mol": 0.0}
{"conformer": "2", "shape": "O3-C4-C5-S6 -61°; C4-C5-S6-C7 -166°; C5-S6-C7-C8 173°; C13-C14-C15-F16 -53°; C1 on C2 axial; C5 on C4 equatorial; C15 on C14 equatorial", "energy_above_the_lowest_kj_per_mol": 1.7}
{"conformer": "3", "shape": "O3-C4-C5-S6 66°; C4-C5-S6-C7 91°; C5-S6-C7-C8 56°; C13-C14-C15-F16 -53°; C1 on C2 axial; C5 on C4 equatorial; C15 on C14 equatorial", "energy_above_the_lowest_kj_per_mol": 2.1}
{"conformer": "4", "shape": "O3-C4-C5-S6 -60°; C4-C5-S6-C7 -159°; C5-S6-C7-C8 -68°; C13-C14-C15-F16 66°; C1 on C2 axial; C5 on C4 equatorial; C15 on C14 equatorial", "energy_above_the_lowest_kj_per_mol": 2.6}
{"conformer": "5", "shape": "O3-C4-C5-S6 -175°; C4-C5-S6-C7 62°; C5-S6-C7-C8 60°; C13-C14-C15-F16 -70°", "energy_above_the_lowest_kj_per_mol": 12.0}

C[C@@H]1O[C@H](CSc2ccsc2)CC[C@@H]1C(F)(F)F

{"conformer": "1", "shape": "O3-C4-C5-S6 67°; C4-C5-S6-C7 68°; C5-S6-C7-C8 67°; C13-C14-C15-F16 165°; C1 on C2 equatorial; C5 on C4 equatorial; C15 on C14 axial", "energy_above_the_lowest_kj_per_mol": 0.0}
{"conformer": "2", "shape": "O3-C4-C5-S6 173°; C4-C5-S6-C7 -64°; C5-S6-C7-C8 127°; C13-C14-C15-F16 165°; C1 on C2 equatorial; C5 on C4 equatorial; C15 on C14 axial", "energy_above_the_lowest_kj_per_mol": 0.2}
{"conformer": "3", "shape": "O3-C4-C5-S6 171°; C4-C5-S6-C7 176°; C5-S6-C7-C8 64°; C13-C14-C15-F16 46°; C1 on C2 equatorial; C5 on C4 equatorial; C15 on C14 axial", "energy_above_the_lowest_kj_per_mol": 4.9}
{"conformer": "4", "shape": "O3-C4-C5-S6 -180°; C4-C5-S6-C7 -62°; C5-S6-C7-C8 -62°; C13-C14-C15-F16 -175°", "energy_above_the_lowest_kj_per_mol": 11.9}
{"conformer": "5", "shape": "O3-C4-C5-S6 159°; C4-C5-S6-C7 -65°; C5-S6-C7-C8 -61°; C13-C14-C15-F16 67°; C1 on C2 axial; C5 on C4 axial; C15 on C14 equatorial", "energy_above_the_lowest_kj_per_mol": 12.1}

C=CS(=O)(=O)CCc1ccccc1

{"conformer": "1", "shape": "C1-C2-S3-O4 134°; C2-S3-C6-C7 -80°; S3-C6-C7-C8 65°; C6-C7-C8-C9 -110°", "energy_above_the_lowest_kj_per_mol": 0.0}
{"conformer": "2", "shape": "C1-C2-S3-O4 134°; C2-S3-C6-C7 69°; S3-C6-C7-C8 179°; C6-C7-C8-C9 90°", "energy_above_the_lowest_kj_per_mol": 3.4}
{"conformer": "3", "shape": "C1-C2-S3-O4 -2°; C2-S3-C6-C7 177°; S3-C6-C7-C8 179°; C6-C7-C8-C9 90°", "energy_above_the_lowest_kj_per_mol": 3.5}
{"conformer": "4", "shape": "C1-C2-S3-O4 -135°; C2-S3-C6-C7 65°; S3-C6-C7-C8 177°; C6-C7-C8-C9 88°", "energy_above_the_lowest_kj_per_mol": 5.1}

CC(=O)NCOC(=O)CC(C)(C)c1nnn(C=O)n1

{"conformer": "1", "shape": "C1-C2-N4-C5 -169°; C2-N4-C5-O6 82°; N4-C5-O6-C7 66°; C5-O6-C7-O8 4°; O6-C7-C9-C10 78°", "energy_above_the_lowest_kj_per_mol": 0.0}
{"conformer": "2", "shape": "C1-C2-N4-C5 168°; C2-N4-C5-O6 -81°; N4-C5-O6-C7 175°; C5-O6-C7-O8 4°; O6-C7-C9-C10 82°", "energy_above_the_lowest_kj_per_mol": 4.8}
{"conformer": "3", "shape": "C1-C2-N4-C5 -175°; C2-N4-C5-O6 91°; N4-C5-O6-C7 69°; C5-O6-C7-O8 -3°; O6-C7-C9-C10 166°", "energy_above_the_lowest_kj_per_mol": 13.3}
{"conformer": "4", "shape": "C1-C2-N4-C5 -172°; C2-N4-C5-O6 90°; N4-C5-O6-C7 69°; C5-O6-C7-O8 -2°; O6-C7-C9-C10 176°", "energy_above_the_lowest_kj_per_mol": 16.8}